Conformers of COC(=O)[C@H]1C[C@H]2CCN[C@@H]2CS1 (calculated, isolated molecules, atoms numbered as in the SMILES, hydrogens last, ±0.1 kcal/mol)

conformer,shape,energy above the lowest (kcal/mol)
1,C1-O2-C3-O4 -2°; O2-C3-C5-C6 167°; C3 on C5 equatorial; C8 on C7 equatorial; N10 on C11 equatorial,0.00
2,C1-O2-C3-O4 0°; O2-C3-C5-C6 -90°; C3 on C5 equatorial; C8 on C7 equatorial; N10 on C11 equatorial,0.68
3,C1-O2-C3-O4 1°; O2-C3-C5-C6 -64°; C3 on C5 equatorial; C8 on C7 equatorial; N10 on C11 equatorial,0.69
4,C1-O2-C3-O4 1°; O2-C3-C5-C6 -63°; C3 on C5 equatorial; C8 on C7 equatorial; N10 on C11 equatorial,0.69
5,C1-O2-C3-O4 -2°; O2-C3-C5-C6 160°; C3 on C5 equatorial; C8 on C7 equatorial; N10 on C11 equatorial,0.76